## Geometry and vibrations (calculated, gas phase, Å, at the energy minimum)

### Oc1ccc(Oc2ccccc2)o1, C10H8O3

Harmonic vibrations (cm^-1): 33, 47, 70, 134, 206, 240, 316, 350, 357, 418, 499, 520, 567, 612, 631, 662, 691, 700, 752, 767, 769, 825, 837, 843, 910, 981, 990, 996, 1000, 1018, 1021, 1045, 1100, 1171, 1178, 1187, 1230, 1244, 1288, 1303, 1326, 1355, 1433, 1494, 1528, 1643, 1647, 1684, 1706, 3186, 3194, 3205, 3211, 3216, 3276, 3289, 3839
Zero-point energy: 99.7 kcal/mol
Entropy at 298.15 K (vibrations below 60 cm^-1 counted as 60): 430.8 J/(mol K)
Rotational constants (GHz): 2.106, 0.441, 0.413

21
Oc1ccc(Oc2ccccc2)o1
C 2.4784 -0.3667 -2.3093
C 1.0079 0.3807 -0.5417
C -1.0018 -0.3115 1.2251
C 1.9684 0.6503 -1.5128
O -3.4753 2.0418 0.9019
C -2.5085 1.2492 1.3847
C 1.0643 -1.9552 -1.1705
C -1.9398 1.1710 2.6063
H 2.4127 -2.4690 -2.7471
H 0.6957 -2.9586 -1.0164
C 2.0223 -1.6701 -2.1330
H -0.2680 -0.2214 3.2526
H -3.7065 1.7348 0.0212
H -2.1949 1.7584 3.4678
O -0.3698 -1.2967 0.5686
H 2.3161 1.6654 -1.6411
H 0.6138 1.1716 0.0798
O -1.9680 0.3605 0.5145
C -0.9375 0.1375 2.4929
C 0.5675 -0.9250 -0.3836
H 3.2231 -0.1469 -3.0600

### CC[C@H](C)[C@]1(C(=O)OC)[C@H]2CCC[C@H]21, C12H20O2

Harmonic vibrations (cm^-1): 58, 74, 101, 111, 133, 159, 165, 171, 214, 221, 236, 247, 261, 276, 312, 356, 377, 447, 472, 502, 566, 647, 713, 758, 793, 818, 829, 849, 870, 882, 908, 915, 940, 979, 1001, 1013, 1026, 1050, 1052, 1069, 1094, 1105, 1110, 1146, 1168, 1184, 1187, 1196, 1212, 1216, 1226, 1270, 1282, 1312, 1320, 1334, 1336, 1349, 1359, 1388, 1392, 1415, 1419, 1446, 1478, 1491, 1492, 1494, 1497, 1502, 1505, 1506, 1507, 1516, 1525, 1776, 3002, 3023, 3035, 3038, 3044, 3046, 3060, 3062, 3071, 3093, 3097, 3105, 3114, 3116, 3119, 3128, 3140, 3164, 3175, 3175
Zero-point energy: 190.3 kcal/mol
Entropy at 298.15 K (vibrations below 60 cm^-1 counted as 60): 500.1 J/(mol K)
Rotational constants (GHz): 0.844, 0.649, 0.567

34
CC[C@H](C)[C@]1(C(=O)OC)[C@H]2CCC[C@H]21
H -0.7664 -2.2271 1.3426
H -2.5879 -0.3997 -1.4530
H 2.2372 0.8507 1.2983
C 1.6835 0.0608 1.8050
H -1.5335 -0.0262 2.8076
C 0.5593 0.6194 2.6943
H 0.1716 1.5488 2.2798
C -0.2427 -0.4655 0.1191
C -0.6163 -1.2459 -1.1406
H -0.3842 -1.1488 3.5366
H -0.9128 3.2667 -1.1613
C 1.5144 -0.6067 -2.4252
C -2.1298 -1.3741 -1.2846
C -0.3640 -1.2253 1.4110
O -1.7799 1.3655 0.3412
H 1.6030 -1.6555 0.3678
C -0.5388 -0.4592 2.7050
H 0.8006 3.6717 -0.8536
H -2.5778 -1.7969 -0.3861
H -2.3756 -2.0172 -2.1296
H -0.3549 -1.2678 -3.2561
H 1.8812 -0.2451 -3.3851
H 1.9405 -1.5973 -2.2589
C -0.6748 0.9662 0.0679
O 0.3048 1.7785 -0.3742
C -0.0067 -0.6620 -2.4161
C 1.0034 -0.8945 0.8478
C -0.0750 3.1544 -0.4781
H -0.1978 -2.2487 -0.9966
H -0.3617 3.5413 0.4972
H 2.3925 -0.5103 2.4074
H -0.4123 0.3409 -2.5783
H 1.8890 0.0583 -1.6492
H 0.9118 0.8510 3.6979

### CC[C@H](C)[C@@]1(C(=O)OC)[C@H]2CCC[C@H]21, C12H20O2

Harmonic vibrations (cm^-1): 47, 60, 104, 110, 116, 127, 150, 165, 185, 202, 221, 252, 256, 287, 307, 326, 364, 432, 504, 515, 610, 702, 718, 738, 762, 780, 804, 861, 870, 880, 902, 922, 945, 979, 988, 997, 1023, 1042, 1052, 1071, 1081, 1112, 1119, 1164, 1165, 1186, 1194, 1198, 1222, 1248, 1259, 1267, 1288, 1296, 1320, 1323, 1337, 1361, 1369, 1371, 1394, 1410, 1415, 1431, 1479, 1495, 1495, 1496, 1501, 1504, 1510, 1512, 1516, 1520, 1526, 1771, 3030, 3031, 3040, 3050, 3053, 3063, 3068, 3071, 3082, 3091, 3092, 3107, 3111, 3114, 3118, 3137, 3144, 3174, 3197, 3205
Zero-point energy: 190.4 kcal/mol
Entropy at 298.15 K (vibrations below 60 cm^-1 counted as 60): 509.4 J/(mol K)
Rotational constants (GHz): 0.818, 0.620, 0.440

34
CC[C@H](C)[C@@]1(C(=O)OC)[C@H]2CCC[C@H]21
C -0.4379 -2.5404 1.2227
H -0.4745 2.5650 0.8885
H 3.5288 2.5392 -1.1164
H -1.8645 1.8451 1.7081
C -1.7222 0.8410 -0.9210
H -0.2881 -3.5752 1.5265
H -3.4508 1.6733 0.1026
H 0.0942 -3.3297 -0.7442
H -1.3937 1.7907 -1.3417
H 0.1259 -0.9416 2.6193
H 2.9607 1.9378 -2.6800
H -3.5548 -0.0602 -0.1932
H 2.3774 -0.6508 0.9387
C 3.4101 1.6518 -1.7325
C 1.3311 -0.8779 0.8059
H 1.3273 -2.2061 2.4671
H -1.1854 -2.1359 -0.8037
C -0.8714 0.5145 0.3114
H -0.2325 1.3946 2.1884
H -3.7925 1.0800 -1.5153
H 4.3655 1.1652 -1.8930
C -0.2493 -2.3929 -0.3064
C 0.5997 -1.6187 1.9079
H -1.3424 -0.3441 0.7924
O 2.5955 0.6848 -1.0654
H -1.4510 -2.2752 1.5190
H -1.5369 0.0790 -1.6829
C 1.3566 1.1225 -0.7555
C 0.8234 -1.3438 -0.5211
C -0.8600 1.6507 1.3339
O 0.9891 2.2411 -1.0242
C 0.5349 0.0849 -0.0695
C -3.2130 0.8875 -0.6134
H 1.5010 -1.4564 -1.3532